Calculated tautomers (gas phase, 298.15 K, ±0.6 kcal/mol):

tautomer A                  tautomer B                      ΔH (A to B) (kcal/mol)  ΔG (A to B) (kcal/mol)
NCc1ccc2ccc(S)nc2c1         NCc1ccc2c(c1)=NC(=S)CC=2        38.2                    37.7
NCc1ccc2ccc(S)nc2c1         NCc1ccc2ccc(=S)[nH]c2c1         -2.6                    -2.3
Nc1ccc2ccc(-c3ccccc3)cc2n1  N=c1ccc2ccc(-c3ccccc3)cc2[nH]1  9.0                     8.9
Nc1ccc2ccc(Br)nc2c1         N=c1ccc2ccc(Br)[nH]c-2c1        28.2                    28.1